## Tautomers (computed, isolated molecules, 298.15 K, ±2 kJ/mol)

| tautomer A | tautomer B | ΔH (A to B) (kJ/mol) | ΔG (A to B) (kJ/mol) |
| --- | --- | --- | --- |
| COC(=O)N1CCC(SC)CC1=O | COC(=O)N1CCC(SC)C=C1O | 39 | 42 |
| COC1CCN(Br)C(=O)C1 | COC1C=C(O)N(Br)CC1 | 81 | 81 |
| COC1CCN(C(=O)O)C(=O)C1 | COC1C=C(O)N(C(=O)O)CC1 | 79 | 78 |